Calculated conformers (isolated molecules, atoms numbered as in the SMILES, hydrogens last, from a machine-learned potential, ±0.1 kcal/mol):

**COc1ccc(CN(C)C(=O)CC=O)cc1**

conformer: shape | energy above the lowest (kcal/mol)
1: C1-O2-C3-C4 -180°; C5-C6-C7-N8 110°; C6-C7-N8-C9 -75°; C7-N8-C10-O11 -2°; N8-C10-C12-C13 85° | 0.00
2: C1-O2-C3-C4 0°; C5-C6-C7-N8 76°; C6-C7-N8-C9 70°; C7-N8-C10-O11 -6°; N8-C10-C12-C13 178° | 0.55
3: C1-O2-C3-C4 0°; C5-C6-C7-N8 77°; C6-C7-N8-C9 71°; C7-N8-C10-O11 -6°; N8-C10-C12-C13 178° | 0.62
4: C1-O2-C3-C4 1°; C5-C6-C7-N8 110°; C6-C7-N8-C9 -68°; C7-N8-C10-O11 5°; N8-C10-C12-C13 -179° | 0.62
5: C1-O2-C3-C4 179°; C5-C6-C7-N8 72°; C6-C7-N8-C9 69°; C7-N8-C10-O11 -6°; N8-C10-C12-C13 178° | 0.63

**COCSCC(N)=O**

1: C1-O2-C3-S4 70°; O2-C3-S4-C5 74°; C3-S4-C5-C6 -94°; S4-C5-C6-N7 68°; C5-C6-N7-H16 -174°; hydrogen bond N7-H···O2 2.00 Å | 0.00
2: C1-O2-C3-S4 72°; O2-C3-S4-C5 66°; C3-S4-C5-C6 74°; S4-C5-C6-N7 19°; C5-C6-N7-H16 0° | 0.30
3: C1-O2-C3-S4 -69°; O2-C3-S4-C5 -50°; C3-S4-C5-C6 -59°; S4-C5-C6-N7 92°; C5-C6-N7-H16 -13°; hydrogen bond N7-H···O2 2.21 Å | 0.85
4: C1-O2-C3-S4 -178°; O2-C3-S4-C5 73°; C3-S4-C5-C6 -98°; S4-C5-C6-N7 53°; C5-C6-N7-H16 -175°; hydrogen bond N7-H···O2 1.99 Å | 1.50
5: C1-O2-C3-S4 172°; O2-C3-S4-C5 -69°; C3-S4-C5-C6 74°; S4-C5-C6-N7 33°; C5-C6-N7-H16 -27° | 1.76

**O=CC[C@@H](CCl)Cc1ccccc1**

1: O1-C2-C3-C4 4°; C2-C3-C4-C5 67°; C3-C4-C5-Cl6 62°; C3-C4-C7-C8 63°; C4-C7-C8-C9 -109° | 0.00
2: O1-C2-C3-C4 3°; C2-C3-C4-C5 71°; C3-C4-C5-Cl6 -173°; C3-C4-C7-C8 63°; C4-C7-C8-C9 -112° | 1.02
3: O1-C2-C3-C4 118°; C2-C3-C4-C5 164°; C3-C4-C5-Cl6 62°; C3-C4-C7-C8 174°; C4-C7-C8-C9 -78° | 1.39
4: O1-C2-C3-C4 115°; C2-C3-C4-C5 170°; C3-C4-C5-Cl6 -66°; C3-C4-C7-C8 -64°; C4-C7-C8-C9 88° | 1.44
5: O1-C2-C3-C4 87°; C2-C3-C4-C5 55°; C3-C4-C5-Cl6 59°; C3-C4-C7-C8 176°; C4-C7-C8-C9 103° | 1.56